Reaction energies (computed, isolated molecules, 298.15 K, ±3 kJ/mol)

{"reaction": "NC(C=O)C(=O)NCS + CO (methanol) = COC(O)C(N)C(=O)NCS", "type": "addition of methanol to the carbonyl group", "reaction_enthalpy_kj_per_mol": -53}
{"reaction": "NC(C=O)C(=O)NCS + ClCl (chlorine) = NC(Cl)(C=O)C(=O)NCS + Cl (hydrogen chloride)", "type": "chlorination of a saturated carbon", "reaction_enthalpy_kj_per_mol": -117}
{"reaction": "NC(C=O)C(=O)NC[N+](=O)[O-] + OO (hydrogen peroxide) = NC(C(=O)O)C(=O)NC[N+](=O)[O-] + O (water)", "type": "oxidation of the C(=O)-H group with hydrogen peroxide", "reaction_enthalpy_kj_per_mol": -370}
{"reaction": "NC(C=O)C(=O)NC[N+](=O)[O-] + NO (hydroxylamine) = NC(C=NO)C(=O)NC[N+](=O)[O-] + O (water)", "type": "oxime formation", "reaction_enthalpy_kj_per_mol": -47}